# Bond strengths, computed (isolated molecules, 298.15 K, ±1.9 kJ/mol)

## CSC(=O)CCCO

bond: radicals formed | bond dissociation enthalpy (kJ/mol)
C-S: C[S] + O=[C]CCCO | 317.7
C-S: [CH3] + O=C([S])CCCO | 327.0
C-C: CS[C]=O + [CH2]CCO | 354.4
C-C: [CH2]C(=O)SC + [CH2]CO | 361.3
C-C: [CH2]CC(=O)SC + [CH2]O | 369.2
C-H: CSC(=O)[CH]CCO + [H] | 387.6
C-H: CSC(=O)CC[CH]O + [H] | 390.1
C-H: [CH2]SC(=O)CCCO + [H] | 400.6
C-O: [CH2]CCC(=O)SC + [OH] | 400.8
C-H: CSC(=O)C[CH]CO + [H] | 413.1
O-H: CSC(=O)CCC[O] + [H] | 441.9

## CSC(=O)CCF

C-S: C[S] + O=[C]CCF | 316.8
C-S: [CH3] + O=C([S])CCF | 327.2
C-C: CS[C]=O + [CH2]CF | 347.2
C-C: [CH2]C(=O)SC + [CH2]F | 361.2
C-H: CSC(=O)[CH]CF + [H] | 394.7
C-H: [CH2]SC(=O)CCF + [H] | 400.9
C-H: CSC(=O)C[CH]F + [H] | 419.7
C-F: [CH2]CC(=O)SC + [F] | 470.2